**Electron affinities of radicals, calculated (gas phase, 298.15 K, machine-learned potential, ±2 kJ/mol)**

radical: anion; electron affinity (kJ/mol)
COC(=O)c1cccc(C(=O)CC[NH])c1: COC(=O)c1cccc(C(=O)CC[NH-])c1; 133.2
CC(C)(C)[C]1CCC(CF)C1=O: CC(C)(C)[C-]1CCC(CF)C1=O; 188.6
[O]N=CCO: [O-]N=CCO; 194.0
CC(C)(C)C1CC[C](CF)C1=O: CC(C)(C)C1CC[C-](CF)C1=O; 214.2
COC(=O)c1cccc(C(=O)[CH]CN)c1: COC(=O)c1cccc(C(=O)[CH-]CN)c1; 227.2
CC(C)CC(O)(C#N)[CH]C#N: CC(C)CC(O)(C#N)[CH-]C#N; 244.3
[NH]C(=O)c1c[nH]c(-c2ccccc2)n1: [NH-]C(=O)c1c[nH]c(-c2ccccc2)n1; 271.1
NC(=O)C1=C[N]C(c2ccccc2)=N1: NC(=O)c1c[n-]c(-c2ccccc2)n1; 301.8
CC(C)CC([O])(C#N)CC#N: CC(C)CC([O-])(C#N)CC#N; 342.2